Geometry (calculated, isolated molecules, Å, at the energy minimum)

32
C12H18O2
H -1.7466 -1.2573 1.2108
H 0.5222 -0.3544 3.1670
C 0.1943 0.3251 2.3797
H -1.4133 2.1584 -0.7089
C 0.2632 -0.3992 1.0318
H 1.3434 -0.6346 -3.5592
O -3.3978 0.5805 1.0589
H 2.4259 -0.1753 0.8491
H 1.7841 -2.1869 -2.8131
H 2.4810 3.3790 -0.2000
O 0.2307 -1.2464 -1.9232
C -2.4279 1.2811 0.8890
H 1.7619 -1.5678 -0.0262
C -0.7170 -1.5751 1.0595
H 1.8971 -1.6112 1.7284
H -0.6554 -2.1644 0.1474
C 1.6779 -0.9671 0.8760
H -0.8193 0.6365 2.6288
C -1.7731 0.1093 -1.3605
H 0.0664 0.7583 -2.2902
C -0.0150 0.6110 -0.1219
H -0.4484 -2.2214 1.8966
C 0.9764 1.6822 -0.1201
H -2.3693 0.4145 -2.2159
C 1.7747 2.5868 -0.1664
H -2.2013 2.1006 1.5929
H 0.8418 1.2014 2.3962
H -2.1853 -0.7987 -0.9313
C -1.4981 1.1579 -0.2773
H 2.2275 -0.6612 -2.0174
C 1.4654 -1.1679 -2.6133
C -0.2658 0.0062 -1.5670

Structure: C#C[C@@]1(C(C)(C)C)[C@H](C=O)C[C@@H]1OC

59
C21H35NO2
C 1.0002 -0.9585 -1.6840
H -3.9387 -2.3408 1.9904
C 0.1811 -1.9708 3.0772
H -3.2255 2.8273 -2.8006
H -1.4764 1.7544 -3.5731
C 0.4821 -0.2829 -2.9538
H 3.0209 -0.8131 2.4703
H 2.3220 -1.0371 4.0736
C 1.2240 1.7965 -4.0450
H 0.8164 -0.7133 -5.0635
C 2.2472 0.6999 -4.3073
H 0.9417 1.5810 -1.9166
C 1.4059 -0.5680 -4.1560
C -1.4273 2.3862 -1.6459
H 3.1088 0.4877 3.6519
C 0.2198 -0.6393 -0.4153
H -0.5283 -0.6437 -3.1555
C -1.9509 -1.1116 0.8284
H 1.9132 -1.2421 0.7872
H 0.2750 0.4358 -0.2464
C 0.8284 -1.3544 0.7881
C -1.1927 -0.3183 1.8906
H -3.4838 2.1746 -1.1734
C 0.4450 1.2707 -2.8354
C 0.4364 0.8848 3.9977
H 2.0886 1.0421 0.9727
C -1.2577 -1.0140 -0.5340
H 0.5506 1.8755 -4.9044
C 1.4739 1.3994 1.8001
H 0.1084 -3.6993 4.5448
H 0.5887 1.8778 1.3844
H 3.0274 0.7301 -3.5434
C -2.8623 2.8363 -1.7751
H 1.1146 1.5652 4.5142
H -2.9498 3.8390 -1.3659
H -2.5840 -2.3643 3.1490
C 2.4764 -0.3163 3.2733
H 0.1300 0.1117 4.7031
H -1.3627 -1.9872 -1.0202
H 2.0031 -1.4670 -4.0067
H 2.0472 -0.6662 -1.5383
C 0.1450 -2.8849 3.8648
C -2.9481 -2.7598 2.1993
H 1.6501 2.7817 -3.8635
H -2.9665 -0.6997 0.7574
H 1.0005 -2.0424 -1.8412
C 1.1501 0.2760 2.7877
H -1.1509 0.7150 1.5382
H -3.0279 -3.8404 2.2819
N -0.8916 1.8267 -2.7592
H 0.6193 -2.4224 0.6996
H 2.0485 2.1653 2.3236
H -1.7778 -0.2826 -1.1545
C 0.2466 -0.8416 2.1354
O -0.8141 2.5078 -0.5960
O -2.0607 -2.4946 1.1374
H -1.7468 -0.3112 2.8285
H -0.4428 1.4568 3.7030
H 2.7303 0.7827 -5.2793

Structure: C#C[C@@]1(C(C)(C)C)C[C@@H](C[C@@H]2CCC[C@H]2NC(C)=O)C[C@@H](OC)C1